Computed bond dissociation enthalpy by substituent (gas phase, 298.15 K, ±0.5 kcal/mol)

substituent: molecule, product, bond dissociation enthalpy (kcal/mol)
benzyl: NC(Cc1ccccc1)C(=O)OCCO, NC(Cc1ccccc1)C(=O)O[CH]CO + [H], 98.7
tert-butyl: CC(C)(C)C(N)C(=O)OCCO, CC(C)(C)C(N)C(=O)O[CH]CO + [H], 99.1
H: NCC(=O)OCCO, NCC(=O)O[CH]CO + [H], 99.3
methyl: CC(N)C(=O)OCCO, CC(N)C(=O)O[CH]CO + [H], 99.3
cyclopropyl: NC(C(=O)OCCO)C1CC1, NC(C(=O)O[CH]CO)C1CC1 + [H], 99.4
isopropyl: CC(C)C(N)C(=O)OCCO, CC(C)C(N)C(=O)O[CH]CO + [H], 99.4
ethyl: CCC(N)C(=O)OCCO, CCC(N)C(=O)O[CH]CO + [H], 99.6
vinyl: C=CC(N)C(=O)OCCO, C=CC(N)C(=O)O[CH]CO + [H], 99.6
fluoro: NC(F)C(=O)OCCO, NC(F)C(=O)O[CH]CO + [H], 99.6
hydroxy: NC(O)C(=O)OCCO, NC(O)C(=O)O[CH]CO + [H], 99.7
chloro: NC(Cl)C(=O)OCCO, NC(Cl)C(=O)O[CH]CO + [H], 99.8
methoxycarbonyl: COC(=O)C(N)C(=O)OCCO, COC(=O)C(N)C(=O)O[CH]CO + [H], 99.8
hydroxymethyl: NC(CO)C(=O)OCCO, NC(CO)C(=O)O[CH]CO + [H], 99.8
trifluoromethyl: NC(C(=O)OCCO)C(F)(F)F, NC(C(=O)O[CH]CO)C(F)(F)F + [H], 99.9
ethynyl: C#CC(N)C(=O)OCCO, C#CC(N)C(=O)O[CH]CO + [H], 100.0
mercapto: NC(S)C(=O)OCCO, NC(S)C(=O)O[CH]CO + [H], 100.0
cyano: N#CC(N)C(=O)OCCO, N#CC(N)C(=O)O[CH]CO + [H], 100.0
dimethylamino: CN(C)C(N)C(=O)OCCO, CN(C)C(N)C(=O)O[CH]CO + [H], 100.1
amino: NC(N)C(=O)OCCO, NC(N)C(=O)O[CH]CO + [H], 100.1
methylthio: CSC(N)C(=O)OCCO, CSC(N)C(=O)O[CH]CO + [H], 100.2
phenyl: NC(C(=O)OCCO)c1ccccc1, NC(C(=O)O[CH]CO)c1ccccc1 + [H], 100.2
aminomethyl: NCC(N)C(=O)OCCO, NCC(N)C(=O)O[CH]CO + [H], 100.3
methylsulfonyl: CS(=O)(=O)C(N)C(=O)OCCO, CS(=O)(=O)C(N)C(=O)O[CH]CO + [H], 100.4
acetoxy: CC(=O)OC(N)C(=O)OCCO, CC(=O)OC(N)C(=O)O[CH]CO + [H], 100.4
methoxy: COC(N)C(=O)OCCO, COC(N)C(=O)O[CH]CO + [H], 100.4
acetamido: CC(=O)NC(N)C(=O)OCCO, CC(=O)NC(N)C(=O)O[CH]CO + [H], 100.4
bromo: NC(Br)C(=O)OCCO, NC(Br)C(=O)O[CH]CO + [H], 100.5
nitro: NC(C(=O)OCCO)[N+](=O)[O-], NC(C(=O)O[CH]CO)[N+](=O)[O-] + [H], 100.7
acetyl: CC(=O)C(N)C(=O)OCCO, CC(=O)C(N)C(=O)O[CH]CO + [H], 100.8
carboxy: NC(C(=O)O)C(=O)OCCO, NC(C(=O)O)C(=O)O[CH]CO + [H], 100.8
formyl: NC(C=O)C(=O)OCCO, NC(C=O)C(=O)O[CH]CO + [H], 101.0
carbamoyl: NC(=O)C(N)C(=O)OCCO, NC(=O)C(N)C(=O)O[CH]CO + [H], 101.2